# Calculated reaction thermochemistry (isolated molecules, 298.15 K, ±2 to 4 kJ/mol)

reaction,type,reaction enthalpy (kJ/mol),ΔG (kJ/mol)
C=C(C)CC(N)(C#N)c1ccc(C#N)cc1 + O[N+](=O)[O-] (nitric acid) = C=C(C)CC(N)(C#N)c1ccc(C#N)cc1[N+](=O)[O-] + O (water),nitration of the aromatic ring with nitric acid,-88,-80
C=C(C)CC(N)(C#N)c1ccc(C#N)cc1 + Br (hydrogen bromide) = CC(C)(Br)CC(N)(C#N)c1ccc(C#N)cc1,addition of hydrogen bromide to the C=C bond,-62,-12
C=C(C)CC(N)(C#N)c1ccc(C#N)cc1 + ClCl (chlorine) = C=C(C)CC(N)(C#N)c1ccc(C#N)c(Cl)c1 + Cl (hydrogen chloride),chlorination of the aromatic ring,-114,-111
C=C(C)CC(N)(C#N)c1ccc(C#N)cc1 + Cl (hydrogen chloride) = CC(CCl)CC(N)(C#N)c1ccc(C#N)cc1,addition of hydrogen chloride to the C=C bond,-48,-2
COC=CC=O + Cl (hydrogen chloride) = COC(Cl)CC=O,addition of hydrogen chloride to the C=C bond,-40,2
COC=CC=O + Br (hydrogen bromide) = COCC(Br)C=O,addition of hydrogen bromide to the C=C bond,-22,18
COC=CC=O + O (water) = COC=CC(O)O,hydration of the carbonyl group,-4,43
COC=CC=O + ClCl (chlorine) = O=CC=COCCl + Cl (hydrogen chloride),chlorination of a saturated carbon,-117,-115
CP(C)NC(N)=O + ClCl (chlorine) = CP(CCl)NC(N)=O + Cl (hydrogen chloride),chlorination of a saturated carbon,-112,-109
CP(C)NC(N)=O + O (water) = CP(C)N + NC(=O)O,hydrolysis of the C(=O)-N bond,11,6
CP(C)NC(N)=O + O (water) = CP(C)NC(=O)O + N (ammonia),hydrolysis of the C(=O)-N bond,-1,1
C1=CC(c2ccncc2)C=CN1 + BrBr (bromine) = BrC1NC=CC(c2ccncc2)C1Br,addition of bromine to the C=C bond,-109,-59
C1=CC(c2ccncc2)C=CN1 + O (water) = OC1CNC=CC1c1ccncc1,addition of water to the C=C bond,-26,24
C1=CC(c2ccncc2)C=CN1 + ClCl (chlorine) = Clc1cc(C2C=CNC=C2)ccn1 + Cl (hydrogen chloride),chlorination of the aromatic ring,-131,-128
C1=CC(c2ccncc2)C=CN1 + [H][H] (hydrogen) = C1=CC(c2ccncc2)CCN1,hydrogenation of the C=C bond,-95,-57
Nc1ccc(O)nn1 + ClCl (chlorine) = Nc1nnc(O)cc1Cl + Cl (hydrogen chloride),chlorination of the aromatic ring,-122,-119
Nc1ccc(O)nn1 + ClCl (chlorine) = Nc1cc(Cl)c(O)nn1 + Cl (hydrogen chloride),chlorination of the aromatic ring,-112,-110
Nc1ccc(O)nn1 + O[N+](=O)[O-] (nitric acid) = Nc1cc([N+](=O)[O-])c(O)nn1 + O (water),nitration of the aromatic ring with nitric acid,-97,-91
Nc1ccc(O)nn1 + O[N+](=O)[O-] (nitric acid) = Nc1nnc(O)cc1[N+](=O)[O-] + O (water),nitration of the aromatic ring with nitric acid,-112,-106
CC(C=[N+]=[N-])CCl + C (methane) = CC (ethane) + [N-]=[N+]=CCCCl,exchange of groups with methane,19,13
CC(C=[N+]=[N-])CCl = C=C(C)C=[N+]=[N-] + Cl (hydrogen chloride),loss of hydrogen chloride,32,-12
CC(C=[N+]=[N-])CCl + ClCl (chlorine) = CC(Cl)(C=[N+]=[N-])CCl + Cl (hydrogen chloride),chlorination of a saturated carbon,-132,-128
CC(C=[N+]=[N-])CCl + O (water) = CC(CO)CCl + N#N (nitrogen),exchange of diazo nitrogen for water,-243,-240
NCCCCCC(N)=O + ClCl (chlorine) = NCC(Cl)CCCC(N)=O + Cl (hydrogen chloride),chlorination of a saturated carbon,-131,-129
NCCCCCC(N)=O + O (water) = N (ammonia) + NCCCCCC(=O)O,hydrolysis of the C(=O)-N bond,7,-1
NCCCCCC(N)=O + C (methane) = CC(N)=O (acetamide) + CCCCCN,exchange of groups with methane,18,-4
NCCCCCC(N)=O + C (methane) = CCCCC(N)=O + CCN (ethylamine),exchange of groups with methane,16,-1
CC(=O)OC(N)(O)CS(C)(=O)=O + C (methane) = CC(=O)OC(N)O + CCS(C)(=O)=O,exchange of groups with methane,27,10
CC(=O)OC(N)(O)CS(C)(=O)=O + O (water) = CC(=O)O (acetic acid) + CS(=O)(=O)CC(N)(O)O,hydrolysis of the C(=O)-O bond,-1,-11
CC(=O)OC(N)(O)CS(C)(=O)=O + ClCl (chlorine) = CS(=O)(=O)CC(N)(O)OC(=O)CCl + Cl (hydrogen chloride),chlorination of a saturated carbon,-89,-86
CC(=O)OC(N)(O)CS(C)(=O)=O + C (methane) = CC (ethane) + CS(=O)(=O)CC(N)(O)OC=O,exchange of groups with methane,50,46
CSCC(=O)ON=CC(C)=O + [H][H] (hydrogen) = CSCC(=O)ON=CC(C)O,hydrogenation of the C=O bond,-63,-25
CSCC(=O)ON=CC(C)=O + OO (hydrogen peroxide) = CC(=O)C=NOC(=O)CS(C)=O + O (water),oxidation of the sulfur atom with hydrogen peroxide,-212,-204
CSCC(=O)ON=CC(C)=O + O (water) = CSCC(=O)ON=CC(C)(O)O,hydration of the carbonyl group,-19,31
CSCC(=O)ON=CC(C)=O + C (methane) = CC (ethane) + CSCC(=O)ON=CC=O,exchange of groups with methane,45,42
CCC1CCCC1CN + ClCl (chlorine) = CCC1C(Cl)CCC1CN + Cl (hydrogen chloride),chlorination of a saturated carbon,-137,-131
CCC1CCCC1CN + C (methane) = CC (ethane) + CC1CCCC1CN,exchange of groups with methane,10,7
CCC1CCCC1CN + ClCl (chlorine) = CC(Cl)C1CCCC1CN + Cl (hydrogen chloride),chlorination of a saturated carbon,-138,-132
Cc1cncc(C#N)c1 + O[N+](=O)[O-] (nitric acid) = Cc1cc(C#N)cnc1[N+](=O)[O-] + O (water),nitration of the aromatic ring with nitric acid,-107,-99
Cc1cncc(C#N)c1 + ClCl (chlorine) = Cc1cncc(C#N)c1Cl + Cl (hydrogen chloride),chlorination of the aromatic ring,-119,-114
Cc1cncc(C#N)c1 + O (water) = Cc1cncc(C(N)=O)c1,addition of water to the C≡N bond,-77,-29
Cc1cncc(C#N)c1 + ClCl (chlorine) = Cc1cc(C#N)cnc1Cl + Cl (hydrogen chloride),chlorination of the aromatic ring,-129,-124